Computed geometry (gas phase, Å, at the energy minimum):

Cc1cnncc1S[C@@H]1C[C@H]2c3ocnc3N[C@@H]2CCN1, C14H17N5OS

38
C14H17N5OS
H -2.9790 3.1771 0.7415
H -1.5374 2.5673 1.5294
H 1.8086 -2.3589 -0.3308
H -1.5473 -1.7247 -1.2832
H -0.7793 5.6766 -0.0411
H -0.6138 -1.1584 1.0209
C -0.4822 -1.5724 -1.0956
C 0.4368 -3.8625 1.5243
H 3.1100 -0.7857 0.8493
C 2.0349 -0.7070 1.0198
H 2.4529 -3.5752 1.5254
C -1.9337 3.4031 0.9524
C -0.1665 -1.9092 0.3586
H 1.5171 1.0216 -1.7047
N 0.0781 5.0566 -1.7798
H 2.1837 1.3238 0.3355
H 1.8854 -0.5613 2.0906
C -1.1586 3.5759 -0.3143
C -0.1099 -0.1538 -1.5235
N 1.2158 0.2387 -1.1455
H -1.9982 -5.7987 1.9569
C -1.2665 -5.0404 1.7445
H -1.8922 4.3065 1.5564
C 1.4737 0.5007 0.2728
H 0.0620 -2.2689 -1.7364
N -0.0254 -5.0125 2.1276
H -0.1724 -0.0959 -2.6080
C 1.3783 -2.0152 0.6144
C -0.5296 -3.2781 0.8047
C -0.6315 4.8166 -0.6824
N 0.3012 4.0550 -2.6304
H 0.5549 0.8404 0.7611
N 1.5842 -3.0745 1.6529
O -1.6784 -4.0079 0.9605
H 0.0171 2.1012 -3.1088
S -1.5046 0.9180 -0.8651
C -0.1814 2.8499 -2.3526
C -0.9069 2.5321 -1.1970

Rotational constants (GHz): 0.764, 0.142, 0.136

CS(=O)(=O)[C@@H](Cl)CCOc1ccccc1, C10H13ClO3S

28
C10H13ClO3S
H -1.3816 -1.4783 -3.9909
H 0.0685 -2.8636 0.4623
H 0.9918 -1.0262 1.8396
H -1.3201 -3.1926 -4.4784
H 0.0868 0.6881 3.0495
C 0.3913 2.8067 3.1671
O -0.7073 -4.1740 -1.8516
O 0.6072 0.3981 0.3904
C -1.5420 -2.5029 -3.6671
H 0.1716 2.8373 4.2250
C 0.9539 2.7058 0.4526
C 0.3176 -1.9060 0.0059
C 0.2708 -0.8112 1.0474
S -0.3749 -2.8979 -2.4061
C -0.6337 -1.6364 -1.1461
H -2.5490 -2.6557 -3.2946
H 0.7539 4.9154 3.0164
C 0.7174 3.9722 2.4918
Cl -2.3304 -1.6343 -0.6222
H -0.7251 -0.7347 1.4901
H 1.3248 -1.9712 -0.4070
C 0.3416 1.5818 2.5014
O 0.9417 -2.6520 -2.9183
H 1.2583 4.8138 0.5889
H 1.1728 2.6416 -0.6035
C 0.6240 1.5375 1.1401
H -0.4292 -0.6747 -1.6106
C 0.9994 3.9134 1.1277

Rotational constants (GHz): 1.210, 0.198, 0.192